Relaxed molecules, computed positions (Å). Atoms in the order of the SMILES, hydrogens last

{"atoms": ["C", "C", "C", "C", "C", "C", "C", "C", "O", "O", "C", "C", "H", "H", "H", "H", "H", "H", "H", "H", "H", "H", "H", "H", "H", "H", "H", "H"],
 "positions": [[-3.682, 0.018, 1.254], [-3.019, -0.217, 0.123], [-2.272, 0.818, -0.658], [-0.787, 0.498, -0.789], [0.003, 1.512, -1.612], [1.469, 1.192, -1.292], [1.464, 0.557, 0.118], [2.003, -0.85, 0.112], [1.975, -1.614, -0.821], [2.483, -1.191, 1.321], [2.934, -2.545, 1.42], [-0.028, 0.506, 0.535], [-3.728, 1.012, 1.678], [-4.2, -0.772, 1.78], [-2.991, -1.228, -0.273], [-2.39, 1.795, -0.181], [-2.702, 0.895, -1.661], [-0.67, -0.489, -1.25], [-0.215, 1.459, -2.678], [-0.253, 2.518, -1.269], [1.858, 0.467, -2.004], [2.105, 2.074, -1.328], [2.042, 1.128, 0.841], [3.283, -2.663, 2.44], [2.116, -3.231, 1.212], [3.739, -2.729, 0.714], [-0.279, 1.418, 1.083], [-0.261, -0.338, 1.183]]}

SMILES: C=CC[C@H]1CC[C@H](C(=O)OC)C1

{"atoms": ["C", "C", "C", "C", "C", "C", "O", "O", "C", "C", "C", "C", "C", "F", "C", "C", "H", "H", "H", "H", "H", "H", "H", "H", "H", "H", "H"],
 "positions": [[-0.741, 3.488, -3.995], [-0.569, 3.818, -2.851], [-0.363, 4.204, -1.457], [-0.532, 3.086, -0.471], [-0.85, 1.829, -0.778], [-0.987, 0.822, 0.295], [-0.823, 1.022, 1.474], [-1.333, -0.37, -0.223], [-1.467, -1.447, 0.729], [-0.146, -2.101, 1.007], [0.34, -3.082, 0.143], [1.569, -3.687, 0.37], [2.298, -3.294, 1.478], [3.486, -3.877, 1.709], [1.847, -2.328, 2.357], [0.617, -1.729, 2.113], [-0.891, 3.204, -5.007], [0.638, 4.625, -1.343], [-1.055, 5.008, -1.198], [-0.381, 3.338, 0.573], [-1.014, 1.509, -1.796], [-1.913, -1.058, 1.641], [-2.15, -2.142, 0.25], [-0.247, -3.376, -0.717], [1.96, -4.449, -0.287], [2.454, -2.055, 3.209], [0.25, -0.957, 2.774]]}

SMILES: C#CC/C=C/C(=O)OCc1ccc(F)cc1

{"atoms": ["O", "N", "O", "C", "C", "C", "C", "C", "C", "C", "C", "C", "C", "C", "C", "O", "C", "C", "H", "H", "H", "H", "H", "H", "H", "H", "H", "H", "H", "H", "H", "H", "H"],
 "positions": [[5.967, 2.958, 2.574], [6.092, 1.784, 2.258], [7.111, 1.126, 2.412], [4.937, 1.116, 1.652], [3.766, 1.838, 1.462], [2.679, 1.204, 0.888], [2.747, -0.143, 0.502], [1.626, -0.855, -0.104], [0.39, -0.365, -0.323], [-0.666, -1.135, -0.929], [-1.91, -0.656, -1.143], [-2.962, -1.438, -1.754], [-4.222, -1.016, -1.971], [-4.772, 0.326, -1.585], [-5.249, 0.35, -0.135], [-6.247, -0.622, 0.123], [3.948, -0.833, 0.708], [5.049, -0.213, 1.281], [3.725, 2.874, 1.761], [1.769, 1.766, 0.737], [1.826, -1.88, -0.395], [0.146, 0.653, -0.038], [-0.434, -2.153, -1.222], [-2.133, 0.361, -0.84], [-2.694, -2.443, -2.059], [-4.911, -1.711, -2.436], [-4.02, 1.106, -1.715], [-5.614, 0.573, -2.231], [-4.394, 0.209, 0.534], [-5.703, 1.312, 0.093], [-5.843, -1.487, 0.035], [4.017, -1.87, 0.412], [5.975, -0.739, 1.444]]}

SMILES: O=[N+]([O-])c1ccc(/C=C/C=C/C=C\CCO)cc1